Bonds broken and formed (calculated, isolated molecules, 298.15 K, bond dissociation enthalpies in kcal/mol, from a machine-learned potential, ±0.5 kcal/mol)

CC(=O)NCSCc1ccco1 + hydrogen ([H][H]) → CC(=O)NCS + 2-methylfuran (Cc1ccco1): ΔH -10.1 kcal/mol
  broken: S-C in CC(=O)NCSCc1ccco1 61.3, H-H in hydrogen ([H][H]) 104.1
  formed: S-H in CC(=O)NCS 88.5, C-H in 2-methylfuran (Cc1ccco1) 87.0

Oc1nccc(C2CC2)n1 + hydrogen chloride (Cl) → Oc1nc(Cl)cc(C2CC2)n1 + hydrogen ([H][H]): ΔH 15.3 kcal/mol
  broken: C-H in Oc1nccc(C2CC2)n1 107.7, Cl-H in hydrogen chloride (Cl) 103.0
  formed: C-Cl in Oc1nc(Cl)cc(C2CC2)n1 91.3, H-H in hydrogen ([H][H]) 104.1